Calculated positions (Å), a relaxed molecule. Atoms in the order of the SMILES, hydrogens last

atom x y z
C1 -2.592 -1.495 3.119
C2 -1.977 -2.467 2.148
O3 -2.642 -3.168 1.420
C4 -0.458 -2.510 2.111
C5 0.070 -1.306 1.401
C6 0.047 -1.037 0.017
C7 0.618 0.214 -0.117
C8 0.883 1.037 -1.297
C9 1.905 1.989 -1.302
C10 2.136 2.769 -2.429
C11 1.360 2.597 -3.569
C12 0.347 1.643 -3.574
C13 0.107 0.872 -2.446
N14 0.933 0.607 1.141
N15 0.603 -0.295 2.083
H16 -3.656 -1.398 2.928
H17 -2.434 -1.866 4.133
H18 -2.095 -0.527 3.051
H19 -0.060 -2.512 3.127
H20 -0.162 -3.423 1.597
H21 -0.310 -1.677 -0.769
H22 2.542 2.108 -0.435
H23 2.930 3.502 -2.419
H24 1.543 3.199 -4.447
H25 -0.262 1.505 -4.456
H26 -0.696 0.147 -2.444
H27 1.317 1.489 1.425

Bonds of each atom but hydrogen, with their lengths:
C1: C2 1.505, H16 1.085, H17 1.091, H18 1.090
C2: C1 1.505, O3 1.210, C4 1.520
O3: C2 1.210
C4: C2 1.520, C5 1.494, H19 1.091, H20 1.089
C5: C4 1.494, C6 1.410, N15 1.331
C6: C5 1.410, C7 1.382, H21 1.075
C7: C6 1.382, C8 1.463, N14 1.355
C8: C7 1.463, C9 1.397, C13 1.396
C9: C8 1.397, C10 1.390, H22 1.082
C10: C9 1.390, C11 1.390, H23 1.081
C11: C10 1.390, C12 1.392, H24 1.080
C12: C11 1.392, C13 1.387, H25 1.081
C13: C8 1.396, C12 1.387, H26 1.082
N14: C7 1.355, N15 1.345, H27 1.003
N15: C5 1.331, N14 1.345

Double bond: C2=O3
Aromatic bonds: C5:C6, C5:N15, C6:C7, C7:N14, C8:C9, C8:C13, C9:C10, C10:C11, C11:C12, C12:C13, N14:N15

SMILES: CC(=O)Cc1cc(-c2ccccc2)[nH]n1